Conformers (calculated, isolated molecules, atoms numbered as in the SMILES, hydrogens last, ±0.4 kJ/mol):

Cc1nnc(S[C@@]2(C(C)(C)C)[C@@H](CO)COC[C@@H]2/C=N\O)s1:

conformer: shape | energy above the lowest (kJ/mol)
1: N4-C5-S6-C7 64°; C5-S6-C7-C8 -95°; S6-C7-C8-C9 167°; C7-C12-C13-O14 -149°; C12-C13-O14-H38 -77°; S6 on C7 axial; C8 on C7 equatorial; C13 on C12 equatorial; C19 on C18 axial | 0.0
2: N4-C5-S6-C7 -32°; C5-S6-C7-C8 95°; S6-C7-C8-C9 -59°; C7-C12-C13-O14 -157°; C12-C13-O14-H38 -169° | 6.3
3: N4-C5-S6-C7 45°; C5-S6-C7-C8 77°; S6-C7-C8-C9 -60°; C7-C12-C13-O14 95°; C12-C13-O14-H38 -37°; hydrogen bond O14-H···O16 2.24 Å | 8.7
4: N4-C5-S6-C7 -108°; C5-S6-C7-C8 59°; S6-C7-C8-C9 34°; C7-C12-C13-O14 -164°; C12-C13-O14-H38 -172° | 11.5
5: N4-C5-S6-C7 61°; C5-S6-C7-C8 65°; S6-C7-C8-C9 33°; C7-C12-C13-O14 -170°; C12-C13-O14-H38 70° | 12.8

Cc1nnc(S[C@@]2(C(C)(C)C)[C@@H](CO)COC[C@H]2/C=N/O)s1:

1: N4-C5-S6-C7 56°; C5-S6-C7-C8 -70°; S6-C7-C8-C9 91°; C7-C12-C13-O14 -152°; C12-C13-O14-H38 -177°; S6 on C7 axial; C8 on C7 equatorial; C13 on C12 equatorial; C19 on C18 equatorial | 0.0
2: N4-C5-S6-C7 -32°; C5-S6-C7-C8 -73°; S6-C7-C8-C9 -63°; C7-C12-C13-O14 -139°; C12-C13-O14-H38 75°; hydrogen bond O14-H···N4 2.14 Å | 2.3
3: N4-C5-S6-C7 -97°; C5-S6-C7-C8 158°; S6-C7-C8-C9 -54°; C7-C12-C13-O14 -62°; C12-C13-O14-H38 76° | 4.8
4: N4-C5-S6-C7 78°; C5-S6-C7-C8 -169°; S6-C7-C8-C9 -163°; C7-C12-C13-O14 125°; C12-C13-O14-H38 -85°; hydrogen bond O14-H···N4 1.91 Å | 7.9
5: N4-C5-S6-C7 -25°; C5-S6-C7-C8 178°; S6-C7-C8-C9 -68°; C7-C12-C13-O14 -167°; C12-C13-O14-H38 -163° | 10.7